Effects of one substituent (computed, gas phase, 298.15 K, ±0.6 kcal/mol)

Bond dissociation enthalpy

| substituent | molecule | product | bond dissociation enthalpy (kcal/mol) |
| --- | --- | --- | --- |
| phenyl | O=C(OO)c1ccc(-c2ccccc2)cc1 | O=C(OO)c1c[c]c(-c2ccccc2)cc1 + [H] | 113.0 |
| acetyl | CC(=O)c1ccc(C(=O)OO)cc1 | CC(=O)c1[c]cc(C(=O)OO)cc1 + [H] | 112.4 |
| amino | Nc1ccc(C(=O)OO)cc1 | Nc1[c]cc(C(=O)OO)cc1 + [H] | 113.8 |
| H | O=C(OO)c1ccccc1 (peroxycarboxybenzene) | O=C(OO)c1c[c]ccc1 + [H] | 113.3 |
| methylsulfonyl | CS(=O)(=O)c1ccc(C(=O)OO)cc1 | CS(=O)(=O)c1[c]cc(C(=O)OO)cc1 + [H] | 114.9 |
| methoxycarbonyl | COC(=O)c1ccc(C(=O)OO)cc1 | COC(=O)c1[c]cc(C(=O)OO)cc1 + [H] | 114.3 |
| acetamido | CC(=O)Nc1ccc(C(=O)OO)cc1 | CC(=O)Nc1[c]cc(C(=O)OO)cc1 + [H] | 113.5 |

| substituent | molecule | product | bond dissociation enthalpy (kcal/mol) |
| --- | --- | --- | --- |
| hydroxymethyl | COc1cc2cccc(CO)c2[nH]1 | COc1cc2cc[c]c(CO)c2[nH]1 + [H] | 113.2 |
| nitro | COc1cc2cccc([N+](=O)[O-])c2[nH]1 | COc1cc2cc[c]c([N+](=O)[O-])c2[nH]1 + [H] | 115.9 |
| methylsulfonyl | COc1cc2cccc(S(C)(=O)=O)c2[nH]1 | COc1cc2cc[c]c(S(C)(=O)=O)c2[nH]1 + [H] | 114.8 |
| mercapto | COc1cc2cccc(S)c2[nH]1 | COc1cc2cc[c]c(S)c2[nH]1 + [H] | 114.0 |
| dimethylamino | COc1cc2cccc(N(C)C)c2[nH]1 | COc1cc2cc[c]c(N(C)C)c2[nH]1 + [H] | 112.9 |
| aminomethyl | COc1cc2cccc(CN)c2[nH]1 | COc1cc2cc[c]c(CN)c2[nH]1 + [H] | 113.0 |
| ethyl | CCc1cccc2cc(OC)[nH]c12 | CCc1[c]ccc2cc(OC)[nH]c12 + [H] | 113.0 |
| hydroxy | COc1cc2cccc(O)c2[nH]1 | COc1cc2cc[c]c(O)c2[nH]1 + [H] | 113.9 |

Hydrolysis of the C(=O)-N bond with O

| substituent | molecule | product | reaction enthalpy (kcal/mol) |
| --- | --- | --- | --- |
| fluoro | N#CC(F)NC(=O)c1ccccc1 | N#CC(N)F + O=C(O)c1ccccc1 | -0.5 |
| chloro | N#CC(Cl)NC(=O)c1ccccc1 | N#CC(N)Cl + O=C(O)c1ccccc1 | 0.2 |
| formyl | N#CC(C=O)NC(=O)c1ccccc1 | N#CC(N)C=O + O=C(O)c1ccccc1 | 3.8 |
| isopropyl | CC(C)C(C#N)NC(=O)c1ccccc1 | CC(C)C(N)C#N + O=C(O)c1ccccc1 | 3.6 |
| mercapto | N#CC(S)NC(=O)c1ccccc1 | N#CC(N)S + O=C(O)c1ccccc1 | 3.9 |
| aminomethyl | N#CC(CN)NC(=O)c1ccccc1 | N#CC(N)CN + O=C(O)c1ccccc1 | 3.6 |
| methylthio | CSC(C#N)NC(=O)c1ccccc1 | CSC(N)C#N + O=C(O)c1ccccc1 | 2.8 |
| nitro | N#CC(NC(=O)c1ccccc1)[N+](=O)[O-] | N#CC(N)[N+](=O)[O-] + O=C(O)c1ccccc1 | 1.1 |